Isomers, computed (gas phase, 298.15 K, from a machine-learned potential, ±0.2 kcal/mol)

**C9H20NO2P**

isomer	relative enthalpy (kcal/mol)
COC[P@@](C)[C@H]1CCO[C@H]1N(C)C	1.6
COC[P@@](C)[C@H]1CCO[C@@H]1N(C)C	1.6
COC[P@@](C)[C@@H]1CCO[C@@H]1N(C)C	1.4
COC[P@@](C)[C@@H]1CCO[C@H]1N(C)C	0.0

**C6H6F3NO3**

isomer	relative enthalpy (kcal/mol)
O=C1[C@H](C(F)(F)F)CC[C@@H]1[N+](=O)[O-]	0.9
O=C1[C@@H]([N+](=O)[O-])CC[C@@H]1C(F)(F)F	0.0

**C13H21N5O2S2Si**

isomer	relative enthalpy (kcal/mol)
COC(=O)[C@@H](S[C@@H]1C[C@@H](S)C[C@@H]1[Si](C)(C)C)n1nnnc1C#N	3.5
COC(=O)[C@@H](S[C@@H]1C[C@H](S)C[C@@H]1[Si](C)(C)C)n1nnnc1C#N	2.2
COC(=O)[C@@H](S[C@H]1C[C@@H](S)C[C@@H]1[Si](C)(C)C)n1nnnc1C#N	0.7
COC(=O)[C@@H](S[C@H]1C[C@H](S)C[C@@H]1[Si](C)(C)C)n1nnnc1C#N	0.0